Enthalpies of isomers of C9H10O2S2, calculated (gas phase, 298.15 K, ±0.2 kcal/mol)

isomer: ΔH relative to the lowest isomer listed (kcal/mol)
CS(=O)(=O)/C=C/C=C/c1cccs1: 0.0
CS(=O)(=O)/C=C\C=C\c1cccs1: 2.1
CS(=O)(=O)/C=C/C=C\c1cccs1: 3.0
CS(=O)(=O)/C=C\C=C/c1cccs1: 5.0